Computed conformers (gas phase, atoms numbered as in the SMILES, hydrogens last, from a machine-learned potential, ±0.1 kcal/mol)

**C[C@@H]1C[C@@H]2CCN[C@]2(C#C[C@H]2CCCS2)[C@@H]1[C@@H](C)c1nnn[nH]1**

conformer: shape | energy above the lowest (kcal/mol)
1: C8-C16-C17-C18 -30°; C16-C17-C19-N20 92° | 0.00
2: C8-C16-C17-C18 152°; C16-C17-C19-N20 -130°; hydrogen bond N23-H···N7 1.90 Å | 1.14
3: C8-C16-C17-C18 58°; C16-C17-C19-N20 114° | 2.07
4: C8-C16-C17-C18 62°; C16-C17-C19-N20 -44° | 2.14

**C[C@@H]1C[C@H]2CCN[C@@]2(C#C[C@@H]2CCCS2)[C@@H]1[C@H](C)c1nnn[nH]1**

1: C8-C16-C17-C18 180°; C16-C17-C19-N20 70° | 0.00
2: C8-C16-C17-C18 178°; C16-C17-C19-N20 -154° | 1.95
3: C8-C16-C17-C18 45°; C16-C17-C19-N20 -97° | 2.27
4: C8-C16-C17-C18 173°; C16-C17-C19-N20 31° | 3.63
5: C8-C16-C17-C18 75°; C16-C17-C19-N20 -113° | 4.74